Conformers, computed (gas phase, atoms numbered as in the SMILES, hydrogens last, ±0.1 kcal/mol):

CCc1c(C(=O)OC)cccc1C(F)(F)F:

conformer	shape	relative energy (kcal/mol)
1	C1-C2-C3-C4 -84°; C3-C4-C5-O6 18°; C4-C5-O7-C8 -179°; C11-C12-C13-F14 -114°	0.00
2	C1-C2-C3-C4 74°; C3-C4-C5-O6 33°; C4-C5-O7-C8 -178°; C11-C12-C13-F14 -4°	0.02
3	C1-C2-C3-C4 69°; C3-C4-C5-O6 -143°; C4-C5-O7-C8 180°; C11-C12-C13-F14 -2°	0.81

CCc1c(CN)cccc1C(F)(F)F:

conformer	shape	relative energy (kcal/mol)
1	C1-C2-C3-C4 -84°; C3-C4-C5-N6 -75°; C4-C5-N6-H22 -59°; C9-C10-C11-F12 5°	0.00
2	C1-C2-C3-C4 -82°; C3-C4-C5-N6 -87°; C4-C5-N6-H22 59°; C9-C10-C11-F12 -114°	0.36
3	C1-C2-C3-C4 77°; C3-C4-C5-N6 145°; C4-C5-N6-H22 -68°; C9-C10-C11-F12 115°	0.72
4	C1-C2-C3-C4 84°; C3-C4-C5-N6 96°; C4-C5-N6-H22 -58°; C9-C10-C11-F12 113°	0.96
5	C1-C2-C3-C4 -79°; C3-C4-C5-N6 105°; C4-C5-N6-H22 59°; C9-C10-C11-F12 7°	1.10